Calculated bonds broken and formed (gas phase, 298.15 K, bond dissociation enthalpies in kJ/mol, machine-learned potential, ±1.9 kJ/mol):

O=[N+]([O-])CCCO + Cl (hydrogen chloride) -> O=[N+]([O-])CCl + CCO (ethanol); broken C-C in O=[N+]([O-])CCCO 383.5, Cl-H in Cl (hydrogen chloride) 431.1; formed C-Cl in O=[N+]([O-])CCl 322.9, C-H in CCO (ethanol) 426.3; ΔH 814.6 - 749.2 = 65.4 kJ/mol